Calculated bond strengths (isolated molecules, 298.15 K, machine-learned potential, ±2 kJ/mol)

**CC(C)CCCCCS**

{"bond": "C-C", "radicals_formed": "methyl radical ([CH3]) + C[CH]CCCCCS", "bond_dissociation_enthalpy_kj_per_mol": 368}
{"bond": "C-C", "radicals_formed": "isopropyl radical (C[CH]C) + [CH2]CCCCS", "bond_dissociation_enthalpy_kj_per_mol": 364}
{"bond": "C-C", "radicals_formed": "[CH2]C(C)C + [CH2]CCCS", "bond_dissociation_enthalpy_kj_per_mol": 370}
{"bond": "C-C", "radicals_formed": "[CH2]CC(C)C + [CH2]CCS", "bond_dissociation_enthalpy_kj_per_mol": 370}
{"bond": "C-C", "radicals_formed": "[CH2]CCC(C)C + [CH2]CS", "bond_dissociation_enthalpy_kj_per_mol": 368}
{"bond": "C-C", "radicals_formed": "[CH2]CCCC(C)C + [CH2]S", "bond_dissociation_enthalpy_kj_per_mol": 347}
{"bond": "C-S", "radicals_formed": "[CH2]CCCCC(C)C + sulfanyl radical ([SH])", "bond_dissociation_enthalpy_kj_per_mol": 312}
{"bond": "C-H", "radicals_formed": "[CH2]C(C)CCCCCS + hydrogen atom ([H])", "bond_dissociation_enthalpy_kj_per_mol": 426}
{"bond": "C-H", "radicals_formed": "C[C](C)CCCCCS + hydrogen atom ([H])", "bond_dissociation_enthalpy_kj_per_mol": 404}
{"bond": "C-H", "radicals_formed": "CC(C)[CH]CCCCS + hydrogen atom ([H])", "bond_dissociation_enthalpy_kj_per_mol": 413}
{"bond": "C-H", "radicals_formed": "CC(C)C[CH]CCCS + hydrogen atom ([H])", "bond_dissociation_enthalpy_kj_per_mol": 410}
{"bond": "C-H", "radicals_formed": "CC(C)CC[CH]CCS + hydrogen atom ([H])", "bond_dissociation_enthalpy_kj_per_mol": 413}
{"bond": "C-H", "radicals_formed": "CC(C)CCC[CH]CS + hydrogen atom ([H])", "bond_dissociation_enthalpy_kj_per_mol": 408}
{"bond": "C-H", "radicals_formed": "CC(C)CCCC[CH]S + hydrogen atom ([H])", "bond_dissociation_enthalpy_kj_per_mol": 392}
{"bond": "S-H", "radicals_formed": "CC(C)CCCCC[S] + hydrogen atom ([H])", "bond_dissociation_enthalpy_kj_per_mol": 362}

**CC(C)CCCCCS(C)(=O)=O**

{"bond": "C-C", "radicals_formed": "methyl radical ([CH3]) + C[CH]CCCCCS(C)(=O)=O", "bond_dissociation_enthalpy_kj_per_mol": 368}
{"bond": "C-C", "radicals_formed": "isopropyl radical (C[CH]C) + [CH2]CCCCS(C)(=O)=O", "bond_dissociation_enthalpy_kj_per_mol": 366}
{"bond": "C-C", "radicals_formed": "[CH2]C(C)C + [CH2]CCCS(C)(=O)=O", "bond_dissociation_enthalpy_kj_per_mol": 373}
{"bond": "C-C", "radicals_formed": "[CH2]CC(C)C + [CH2]CCS(C)(=O)=O", "bond_dissociation_enthalpy_kj_per_mol": 374}
{"bond": "C-C", "radicals_formed": "[CH2]CCC(C)C + [CH2]CS(C)(=O)=O", "bond_dissociation_enthalpy_kj_per_mol": 370}
{"bond": "C-C", "radicals_formed": "[CH2]CCCC(C)C + [CH2]S(C)(=O)=O", "bond_dissociation_enthalpy_kj_per_mol": 388}
{"bond": "C-S", "radicals_formed": "[CH2]CCCCC(C)C + C[S](=O)=O", "bond_dissociation_enthalpy_kj_per_mol": 303}
{"bond": "C-S", "radicals_formed": "CC(C)CCCCC[S](=O)=O + methyl radical ([CH3])", "bond_dissociation_enthalpy_kj_per_mol": 300}
{"bond": "C-H", "radicals_formed": "[CH2]C(C)CCCCCS(C)(=O)=O + hydrogen atom ([H])", "bond_dissociation_enthalpy_kj_per_mol": 426}
{"bond": "C-H", "radicals_formed": "C[C](C)CCCCCS(C)(=O)=O + hydrogen atom ([H])", "bond_dissociation_enthalpy_kj_per_mol": 407}
{"bond": "C-H", "radicals_formed": "CC(C)[CH]CCCCS(C)(=O)=O + hydrogen atom ([H])", "bond_dissociation_enthalpy_kj_per_mol": 416}
{"bond": "C-H", "radicals_formed": "CC(C)C[CH]CCCS(C)(=O)=O + hydrogen atom ([H])", "bond_dissociation_enthalpy_kj_per_mol": 411}
{"bond": "C-H", "radicals_formed": "CC(C)CC[CH]CCS(C)(=O)=O + hydrogen atom ([H])", "bond_dissociation_enthalpy_kj_per_mol": 415}
{"bond": "C-H", "radicals_formed": "CC(C)CCC[CH]CS(C)(=O)=O + hydrogen atom ([H])", "bond_dissociation_enthalpy_kj_per_mol": 409}
{"bond": "C-H", "radicals_formed": "CC(C)CCCC[CH]S(C)(=O)=O + hydrogen atom ([H])", "bond_dissociation_enthalpy_kj_per_mol": 421}
{"bond": "C-H", "radicals_formed": "[CH2]S(=O)(=O)CCCCCC(C)C + hydrogen atom ([H])", "bond_dissociation_enthalpy_kj_per_mol": 437}

**CCCCCCCC(=O)O**

{"bond": "C-C", "radicals_formed": "methyl radical ([CH3]) + [CH2]CCCCCC(=O)O", "bond_dissociation_enthalpy_kj_per_mol": 372}
{"bond": "C-C", "radicals_formed": "ethyl radical ([CH2]C) + [CH2]CCCCC(=O)O", "bond_dissociation_enthalpy_kj_per_mol": 368}
{"bond": "C-C", "radicals_formed": "[CH2]CC + [CH2]CCCC(=O)O", "bond_dissociation_enthalpy_kj_per_mol": 369}
{"bond": "C-C", "radicals_formed": "[CH2]CCC + [CH2]CCC(=O)O", "bond_dissociation_enthalpy_kj_per_mol": 370}
{"bond": "C-C", "radicals_formed": "[CH2]CCCC + [CH2]CC(=O)O", "bond_dissociation_enthalpy_kj_per_mol": 371}
{"bond": "C-C", "radicals_formed": "[CH2]CCCCC + [CH2]C(=O)O", "bond_dissociation_enthalpy_kj_per_mol": 358}
{"bond": "C-C", "radicals_formed": "[CH2]CCCCCC + O=[C]O", "bond_dissociation_enthalpy_kj_per_mol": 388}
{"bond": "C-O", "radicals_formed": "CCCCCCC[C]=O + hydroxyl radical ([OH])", "bond_dissociation_enthalpy_kj_per_mol": 455}
{"bond": "C-H", "radicals_formed": "[CH2]CCCCCCC(=O)O + hydrogen atom ([H])", "bond_dissociation_enthalpy_kj_per_mol": 422}
{"bond": "C-H", "radicals_formed": "C[CH]CCCCCC(=O)O + hydrogen atom ([H])", "bond_dissociation_enthalpy_kj_per_mol": 410}
{"bond": "C-H", "radicals_formed": "CC[CH]CCCCC(=O)O + hydrogen atom ([H])", "bond_dissociation_enthalpy_kj_per_mol": 414}
{"bond": "C-H", "radicals_formed": "CCC[CH]CCCC(=O)O + hydrogen atom ([H])", "bond_dissociation_enthalpy_kj_per_mol": 413}
{"bond": "C-H", "radicals_formed": "CCCC[CH]CCC(=O)O + hydrogen atom ([H])", "bond_dissociation_enthalpy_kj_per_mol": 412}
{"bond": "C-H", "radicals_formed": "CCCCC[CH]CC(=O)O + hydrogen atom ([H])", "bond_dissociation_enthalpy_kj_per_mol": 416}
{"bond": "C-H", "radicals_formed": "CCCCCC[CH]C(=O)O + hydrogen atom ([H])", "bond_dissociation_enthalpy_kj_per_mol": 393}
{"bond": "O-H", "radicals_formed": "CCCCCCCC([O])=O + hydrogen atom ([H])", "bond_dissociation_enthalpy_kj_per_mol": 455}

**CCCCCCCC(C)(C)C**

{"bond": "C-C", "radicals_formed": "methyl radical ([CH3]) + [CH2]CCCCCC(C)(C)C", "bond_dissociation_enthalpy_kj_per_mol": 371}
{"bond": "C-C", "radicals_formed": "ethyl radical ([CH2]C) + [CH2]CCCCC(C)(C)C", "bond_dissociation_enthalpy_kj_per_mol": 368}
{"bond": "C-C", "radicals_formed": "[CH2]CC + [CH2]CCCC(C)(C)C", "bond_dissociation_enthalpy_kj_per_mol": 369}
{"bond": "C-C", "radicals_formed": "[CH2]CCC + [CH2]CCC(C)(C)C", "bond_dissociation_enthalpy_kj_per_mol": 369}
{"bond": "C-C", "radicals_formed": "[CH2]CCCC + [CH2]CC(C)(C)C", "bond_dissociation_enthalpy_kj_per_mol": 367}
{"bond": "C-C", "radicals_formed": "[CH2]CCCCC + [CH2]C(C)(C)C", "bond_dissociation_enthalpy_kj_per_mol": 369}
{"bond": "C-C", "radicals_formed": "[CH2]CCCCCC + tert-butyl radical (C[C](C)C)", "bond_dissociation_enthalpy_kj_per_mol": 357}
{"bond": "C-C", "radicals_formed": "CCCCCCC[C](C)C + methyl radical ([CH3])", "bond_dissociation_enthalpy_kj_per_mol": 363}
{"bond": "C-H", "radicals_formed": "[CH2]CCCCCCC(C)(C)C + hydrogen atom ([H])", "bond_dissociation_enthalpy_kj_per_mol": 422}
{"bond": "C-H", "radicals_formed": "C[CH]CCCCCC(C)(C)C + hydrogen atom ([H])", "bond_dissociation_enthalpy_kj_per_mol": 410}
{"bond": "C-H", "radicals_formed": "CC[CH]CCCCC(C)(C)C + hydrogen atom ([H])", "bond_dissociation_enthalpy_kj_per_mol": 412}
{"bond": "C-H", "radicals_formed": "CCC[CH]CCCC(C)(C)C + hydrogen atom ([H])", "bond_dissociation_enthalpy_kj_per_mol": 411}
{"bond": "C-H", "radicals_formed": "CCCC[CH]CCC(C)(C)C + hydrogen atom ([H])", "bond_dissociation_enthalpy_kj_per_mol": 413}
{"bond": "C-H", "radicals_formed": "CCCCC[CH]CC(C)(C)C + hydrogen atom ([H])", "bond_dissociation_enthalpy_kj_per_mol": 409}
{"bond": "C-H", "radicals_formed": "CCCCCC[CH]C(C)(C)C + hydrogen atom ([H])", "bond_dissociation_enthalpy_kj_per_mol": 413}
{"bond": "C-H", "radicals_formed": "[CH2]C(C)(C)CCCCCCC + hydrogen atom ([H])", "bond_dissociation_enthalpy_kj_per_mol": 427}

**CCCCCCCC(N)=O**

{"bond": "C-C", "radicals_formed": "methyl radical ([CH3]) + [CH2]CCCCCC(N)=O", "bond_dissociation_enthalpy_kj_per_mol": 371}
{"bond": "C-C", "radicals_formed": "ethyl radical ([CH2]C) + [CH2]CCCCC(N)=O", "bond_dissociation_enthalpy_kj_per_mol": 367}
{"bond": "C-C", "radicals_formed": "[CH2]CC + [CH2]CCCC(N)=O", "bond_dissociation_enthalpy_kj_per_mol": 369}
{"bond": "C-C", "radicals_formed": "[CH2]CCC + [CH2]CCC(N)=O", "bond_dissociation_enthalpy_kj_per_mol": 370}
{"bond": "C-C", "radicals_formed": "[CH2]CCCC + [CH2]CC(N)=O", "bond_dissociation_enthalpy_kj_per_mol": 371}
{"bond": "C-C", "radicals_formed": "[CH2]CCCCC + [CH2]C(N)=O", "bond_dissociation_enthalpy_kj_per_mol": 358}
{"bond": "C-C", "radicals_formed": "[CH2]CCCCCC + N[C]=O", "bond_dissociation_enthalpy_kj_per_mol": 364}
{"bond": "C-N", "radicals_formed": "CCCCCCC[C]=O + amino radical ([NH2])", "bond_dissociation_enthalpy_kj_per_mol": 409}
{"bond": "C-H", "radicals_formed": "[CH2]CCCCCCC(N)=O + hydrogen atom ([H])", "bond_dissociation_enthalpy_kj_per_mol": 422}
{"bond": "C-H", "radicals_formed": "C[CH]CCCCCC(N)=O + hydrogen atom ([H])", "bond_dissociation_enthalpy_kj_per_mol": 410}
{"bond": "C-H", "radicals_formed": "CC[CH]CCCCC(N)=O + hydrogen atom ([H])", "bond_dissociation_enthalpy_kj_per_mol": 411}
{"bond": "C-H", "radicals_formed": "CCC[CH]CCCC(N)=O + hydrogen atom ([H])", "bond_dissociation_enthalpy_kj_per_mol": 411}
{"bond": "C-H", "radicals_formed": "CCCC[CH]CCC(N)=O + hydrogen atom ([H])", "bond_dissociation_enthalpy_kj_per_mol": 413}
{"bond": "C-H", "radicals_formed": "CCCCC[CH]CC(N)=O + hydrogen atom ([H])", "bond_dissociation_enthalpy_kj_per_mol": 411}
{"bond": "C-H", "radicals_formed": "CCCCCC[CH]C(N)=O + hydrogen atom ([H])", "bond_dissociation_enthalpy_kj_per_mol": 392}
{"bond": "N-H", "radicals_formed": "CCCCCCCC([NH])=O + hydrogen atom ([H])", "bond_dissociation_enthalpy_kj_per_mol": 469}

**CCCCCCCNC(C)=O**

{"bond": "C-C", "radicals_formed": "methyl radical ([CH3]) + [CH2]CCCCCNC(C)=O", "bond_dissociation_enthalpy_kj_per_mol": 374}
{"bond": "C-C", "radicals_formed": "ethyl radical ([CH2]C) + [CH2]CCCCNC(C)=O", "bond_dissociation_enthalpy_kj_per_mol": 370}
{"bond": "C-C", "radicals_formed": "[CH2]CC + [CH2]CCCNC(C)=O", "bond_dissociation_enthalpy_kj_per_mol": 371}
{"bond": "C-C", "radicals_formed": "[CH2]CCC + [CH2]CCNC(C)=O", "bond_dissociation_enthalpy_kj_per_mol": 371}
{"bond": "C-C", "radicals_formed": "[CH2]CCCC + [CH2]CNC(C)=O", "bond_dissociation_enthalpy_kj_per_mol": 375}
{"bond": "C-C", "radicals_formed": "[CH2]CCCCC + [CH2]NC(C)=O", "bond_dissociation_enthalpy_kj_per_mol": 348}
{"bond": "C-N", "radicals_formed": "[CH2]CCCCCC + CC([NH])=O", "bond_dissociation_enthalpy_kj_per_mol": 401}
{"bond": "C-N", "radicals_formed": "CCCCCCC[NH] + acetyl radical (C[C]=O)", "bond_dissociation_enthalpy_kj_per_mol": 403}
{"bond": "C-C", "radicals_formed": "CCCCCCCN[C]=O + methyl radical ([CH3])", "bond_dissociation_enthalpy_kj_per_mol": 369}
{"bond": "C-H", "radicals_formed": "[CH2]CCCCCCNC(C)=O + hydrogen atom ([H])", "bond_dissociation_enthalpy_kj_per_mol": 424}
{"bond": "C-H", "radicals_formed": "C[CH]CCCCCNC(C)=O + hydrogen atom ([H])", "bond_dissociation_enthalpy_kj_per_mol": 413}
{"bond": "C-H", "radicals_formed": "CC[CH]CCCCNC(C)=O + hydrogen atom ([H])", "bond_dissociation_enthalpy_kj_per_mol": 414}
{"bond": "C-H", "radicals_formed": "CCC[CH]CCCNC(C)=O + hydrogen atom ([H])", "bond_dissociation_enthalpy_kj_per_mol": 412}
{"bond": "C-H", "radicals_formed": "CCCC[CH]CCNC(C)=O + hydrogen atom ([H])", "bond_dissociation_enthalpy_kj_per_mol": 412}
{"bond": "C-H", "radicals_formed": "CCCCC[CH]CNC(C)=O + hydrogen atom ([H])", "bond_dissociation_enthalpy_kj_per_mol": 417}
{"bond": "C-H", "radicals_formed": "CCCCCC[CH]NC(C)=O + hydrogen atom ([H])", "bond_dissociation_enthalpy_kj_per_mol": 390}
{"bond": "N-H", "radicals_formed": "CCCCCCC[N]C(C)=O + hydrogen atom ([H])", "bond_dissociation_enthalpy_kj_per_mol": 449}
{"bond": "C-H", "radicals_formed": "[CH2]C(=O)NCCCCCCC + hydrogen atom ([H])", "bond_dissociation_enthalpy_kj_per_mol": 412}